Geometry and vibrations of CC[C@@]12CCCCCC[C@@H]1[C@@H](C#N)[C@@H](CN)C2, C15H26N2 (computed, gas phase, Å, at the energy minimum):

43
C15H26N2
C -1.4580 2.7104 -0.2570
C -0.6114 1.6640 0.4599
C -0.2872 0.3972 -0.3566
C 0.3025 0.7803 -1.7182
C 1.5027 1.7215 -1.7339
C 2.7723 1.1964 -1.0665
C 3.1870 -0.2087 -1.5236
C 2.8293 -1.3406 -0.5623
C 1.3521 -1.6351 -0.2950
C 0.5927 -0.5574 0.5027
C -0.4253 -1.2380 1.4560
C -0.6035 -0.5013 2.7095
N -0.7539 0.0394 3.7221
C -1.7335 -1.3887 0.6274
C -3.0213 -1.1370 1.3981
N -3.1904 -2.1041 2.4805
C -1.5587 -0.4466 -0.5787
H -0.9439 3.1404 -1.1150
H -1.6966 3.5247 0.4258
H -2.4021 2.2959 -0.6101
H -1.1270 1.3841 1.3782
H 0.3292 2.1214 0.7790
H 0.5550 -0.1310 -2.2632
H -0.4984 1.2443 -2.2996
H 1.2354 2.6802 -1.2853
H 1.7346 1.9325 -2.7814
H 2.6641 1.2104 0.0199
H 3.5760 1.8996 -1.2902
H 4.2706 -0.2346 -1.6501
H 2.7673 -0.4139 -2.5125
H 3.3125 -1.1378 0.3988
H 3.2832 -2.2596 -0.9408
H 0.8351 -1.8565 -1.2316
H 1.3268 -2.5645 0.2782
H 1.3140 0.0071 1.0957
H -0.0595 -2.2181 1.7609
H -1.7704 -2.4242 0.2890
H -3.0428 -0.0939 1.7385
H -3.8504 -1.2613 0.7005
H -4.1585 -2.1381 2.7687
H -2.6648 -1.8129 3.2950
H -2.4353 0.1872 -0.7199
H -1.4497 -1.0331 -1.4927

Harmonic vibrations (cm^-1): 20, 82, 99, 122, 130, 143, 166, 182, 197, 216, 234, 249, 249, 264, 277, 322, 335, 353, 379, 394, 410, 435, 440, 467, 526, 543, 589, 638, 708, 753, 764, 782, 786, 813, 852, 860, 871, 874, 897, 934, 938, 973, 980, 1010, 1015, 1029, 1038, 1050, 1063, 1072, 1086, 1095, 1110, 1118, 1136, 1160, 1171, 1177, 1192, 1202, 1227, 1235, 1241, 1273, 1279, 1296, 1308, 1315, 1316, 1327, 1336, 1346, 1361, 1366, 1376, 1383, 1386, 1393, 1397, 1402, 1407, 1413, 1422, 1428, 1480, 1486, 1490, 1494, 1500, 1502, 1507, 1510, 1511, 1514, 1522, 1674, 2277, 2983, 3011, 3021, 3023, 3028, 3033, 3036, 3039, 3041, 3046, 3058, 3060, 3062, 3064, 3069, 3071, 3076, 3079, 3082, 3085, 3089, 3094, 3113, 3123, 3508, 3590
Zero-point energy: 1035.7 kJ/mol
Entropy at 298.15 K (vibrations below 60 cm^-1 counted as 60): 537.7 J/(mol K)
Rotational constants (GHz): 0.739, 0.343, 0.299